# Calculated geometry (gas phase, Å, at the energy minimum)

## CC(=O)O[C@@H](CO)Cc1ccncc1, C10H13NO3

27
CC(=O)O[C@@H](CO)Cc1ccncc1
C -1.7525 3.4184 -1.7477
C -1.5474 2.0731 -1.1197
O -2.3715 1.4603 -0.4924
O -0.2934 1.6222 -1.3402
C 0.0166 0.3278 -0.7811
C 1.1889 -0.1834 -1.5870
O 0.8666 -0.3488 -2.9506
C 0.3383 0.4651 0.7033
C 0.4228 -0.8768 1.3735
C 1.6351 -1.4356 1.7624
C 1.6447 -2.6917 2.3592
N 0.5464 -3.4138 2.5868
C -0.6154 -2.8716 2.2088
C -0.7289 -1.6253 1.6077
H -1.5430 3.3666 -2.8138
H -2.7742 3.7392 -1.5817
H -1.0596 4.1333 -1.3085
H -0.8475 -0.3195 -0.9251
H 1.4788 -1.1626 -1.2107
H 2.0359 0.4991 -1.4593
H 0.5923 0.5087 -3.2831
H 1.2772 1.0096 0.8184
H -0.4533 1.0515 1.1683
H 2.5642 -0.9024 1.6104
H 2.5800 -3.1386 2.6708
H -1.4997 -3.4655 2.4006
H -1.7014 -1.2393 1.3306

Rotational constants (GHz): 1.282, 0.366, 0.318

## C=C/C=C(/C(N)=O)C(=O)c1cccs1, C10H9NO2S

23
C=C/C=C(/C(N)=O)C(=O)c1cccs1
C -2.9570 0.0051 -1.6230
C -1.9583 -0.1162 -0.7381
C -1.3256 1.0469 -0.1463
C -0.3158 1.0604 0.7449
C 0.0817 2.4061 1.2961
N 0.7906 2.3798 2.4493
O -0.2079 3.4352 0.7129
C 0.3499 -0.1715 1.2603
O 0.4223 -0.3981 2.4618
C 0.9648 -1.0805 0.2921
C 1.1926 -0.8952 -1.0531
C 1.8706 -1.9868 -1.6406
C 2.1406 -2.9742 -0.7280
S 1.5920 -2.5859 0.8382
H -3.4322 -0.8623 -2.0561
H -3.3149 0.9795 -1.9276
H -1.6183 -1.1005 -0.4455
H -1.7322 2.0172 -0.4114
H 0.8110 1.5367 2.9981
H 0.9722 3.2660 2.8844
H 0.8872 -0.0057 -1.5820
H 2.1476 -2.0431 -2.6812
H 2.6392 -3.9126 -0.9052

Rotational constants (GHz): 0.855, 0.457, 0.353

## C=C/C=C(\C(N)=O)C(=O)c1cccs1, C10H9NO2S

23
C=C/C=C(\C(N)=O)C(=O)c1cccs1
C -2.7904 -0.1276 2.2603
C -2.4395 0.3162 1.0451
C -1.1891 -0.1048 0.4432
C -0.7117 0.2155 -0.7803
C -1.4726 1.1303 -1.7040
N -1.3576 0.8537 -3.0188
O -2.1503 2.0487 -1.2713
C 0.5417 -0.4395 -1.2492
O 0.6627 -0.8640 -2.3929
C 1.6583 -0.5676 -0.3037
C 1.9038 0.0989 0.8764
C 3.1431 -0.2616 1.4537
C 3.8097 -1.1917 0.6993
S 2.9563 -1.6194 -0.7121
H -2.1521 -0.8018 2.8170
H -3.7179 0.1760 2.7223
H -3.0655 1.0015 0.4953
H -0.6015 -0.7954 1.0387
H -1.8122 1.4725 -3.6645
H -0.7363 0.1233 -3.3269
H 1.2294 0.8324 1.2895
H 3.5260 0.1470 2.3754
H 4.7656 -1.6426 0.9076

Rotational constants (GHz): 0.951, 0.409, 0.316

## CC(C)(CC(N)=O)c1[nH]nnc1OC[C@@H]1CCc2cscc2S1, C15H20N4O2S2

43
CC(C)(CC(N)=O)c1[nH]nnc1OC[C@@H]1CCc2cscc2S1
C -3.4709 -0.9461 0.4959
C -2.2830 -1.6577 1.1443
C -2.8115 -2.7000 2.1326
C -1.4486 -2.3325 0.0284
C -0.0854 -2.7740 0.5211
N 0.9654 -2.1721 -0.0824
O 0.0532 -3.6032 1.4085
C -1.4100 -0.6592 1.8515
N -0.6535 -0.9511 2.9389
N 0.1153 0.0637 3.3261
N -0.1309 1.0587 2.5064
C -1.0430 0.6469 1.6004
O -1.5013 1.4366 0.6010
C -0.6255 2.5038 0.2405
C 0.6763 2.0064 -0.3620
C 1.5262 3.1653 -0.8630
C 2.9355 2.7108 -1.2248
C 2.9449 1.5884 -2.2248
C 4.0197 1.2409 -2.9969
S 3.7096 -0.1155 -3.9864
C 2.1177 -0.2618 -3.3850
C 1.8389 0.7121 -2.4623
S 0.2524 0.8722 -1.7215
H -4.0994 -0.4845 1.2573
H -3.1439 -0.1711 -0.1933
H -4.0723 -1.6728 -0.0512
H -3.4995 -3.3670 1.6132
H -2.0130 -3.3146 2.5426
H -3.3559 -2.2119 2.9414
H -1.9832 -3.2131 -0.3314
H -1.3390 -1.6333 -0.8013
H 1.8831 -2.3654 0.2788
H 0.8282 -1.3632 -0.6679
H -0.5583 -1.8452 3.3914
H -0.4001 3.1168 1.1137
H -1.1841 3.0883 -0.4879
H 1.2267 1.4465 0.3960
H 1.5876 3.9180 -0.0736
H 1.0367 3.6251 -1.7244
H 3.5118 3.5505 -1.6131
H 3.4368 2.3810 -0.3109
H 4.9848 1.7202 -3.0218
H 1.4615 -1.0371 -3.7439

Rotational constants (GHz): 0.383, 0.152, 0.130

## CC(=O)Oc1ccc(F)nn1, C6H5FN2O2

16
CC(=O)Oc1ccc(F)nn1
C -0.0130 -2.7371 -1.6772
C -0.3006 -1.6658 -0.6758
O -0.9783 -1.7645 0.3064
O 0.3356 -0.5067 -1.0339
C 0.1313 0.5944 -0.2315
C 0.4694 0.5728 1.1279
C 0.2849 1.7414 1.8154
C -0.2144 2.8110 1.0683
F -0.4137 3.9704 1.6839
N -0.5099 2.7861 -0.2005
N -0.3361 1.6372 -0.8720
H -0.2854 -2.3897 -2.6709
H -0.5719 -3.6282 -1.4175
H 1.0539 -2.9511 -1.6819
H 0.8443 -0.3241 1.5938
H 0.5039 1.8538 2.8654

Rotational constants (GHz): 3.716, 0.593, 0.544